Enthalpies of homolysis (calculated, isolated molecules, 298.15 K, ±1.8 kJ/mol)

CC(C)(C)C(Cl)Cl

| bond | radicals formed | enthalpy of homolysis (kJ/mol) |
| --- | --- | --- |
| C-C | methyl radical ([CH3]) + C[C](C)C(Cl)Cl | 360 |
| C-C | tert-butyl radical (C[C](C)C) + Cl[CH]Cl | 357 |
| C-Cl | CC(C)(C)[CH]Cl + chlorine atom ([Cl]) | 334 |
| C-H | [CH2]C(C)(C)C(Cl)Cl + hydrogen atom ([H]) | 430 |
| C-H | CC(C)(C)[C](Cl)Cl + hydrogen atom ([H]) | 398 |

CC(C)C(Cl)Cl

| bond | radicals formed | enthalpy of homolysis (kJ/mol) |
| --- | --- | --- |
| C-C | methyl radical ([CH3]) + C[CH]C(Cl)Cl | 371 |
| C-C | isopropyl radical (C[CH]C) + Cl[CH]Cl | 363 |
| C-Cl | CC(C)[CH]Cl + chlorine atom ([Cl]) | 336 |
| C-H | [CH2]C(C)C(Cl)Cl + hydrogen atom ([H]) | 428 |
| C-H | C[C](C)C(Cl)Cl + hydrogen atom ([H]) | 402 |
| C-H | CC(C)[C](Cl)Cl + hydrogen atom ([H]) | 397 |

CN(C)C(Cl)Cl

| bond | radicals formed | enthalpy of homolysis (kJ/mol) |
| --- | --- | --- |
| C-N | methyl radical ([CH3]) + C[N]C(Cl)Cl | 348 |
| C-N | C[N]C + Cl[CH]Cl | 341 |
| C-Cl | CN(C)[CH]Cl + chlorine atom ([Cl]) | 325 |
| C-H | [CH2]N(C)C(Cl)Cl + hydrogen atom ([H]) | 399 |
| C-H | CN(C)[C](Cl)Cl + hydrogen atom ([H]) | 399 |

COc1ccc(C(Cl)Cl)cc1

| bond | radicals formed | enthalpy of homolysis (kJ/mol) |
| --- | --- | --- |
| C-O | methyl radical ([CH3]) + [O]c1ccc(C(Cl)Cl)cc1 | 276 |
| C-O | methoxy radical (C[O]) + ClC(Cl)c1cc[c]cc1 | 429 |
| C-C | COc1cc[c]cc1 + Cl[CH]Cl | 419 |
| C-Cl | COc1ccc([CH]Cl)cc1 + chlorine atom ([Cl]) | 283 |
| C-H | [CH2]Oc1ccc(C(Cl)Cl)cc1 + hydrogen atom ([H]) | 410 |
| C-H | COc1[c]cc(C(Cl)Cl)cc1 + hydrogen atom ([H]) | 473 |
| C-H | COc1c[c]c(C(Cl)Cl)cc1 + hydrogen atom ([H]) | 473 |
| C-H | COc1ccc([C](Cl)Cl)cc1 + hydrogen atom ([H]) | 399 |